**Conformers of CNc1ccccc1S(=O)(=O)c1nnno1, computed (gas phase, atoms numbered as in the SMILES, hydrogens last, machine-learned potential, ±0.1 kcal/mol)**

conformer	shape	ΔE (kcal/mol)
1	C1-N2-C3-C4 -4°; C7-C8-S9-O10 147°; C8-S9-C12-N13 -98°; hydrogen bond N2-H···O10 2.03 Å	0.00
2	C1-N2-C3-C4 7°; C7-C8-S9-O10 -10°; C8-S9-C12-N13 -14°; hydrogen bond N2-H···O11 2.01 Å	0.30
3	C1-N2-C3-C4 -6°; C7-C8-S9-O10 150°; C8-S9-C12-N13 92°; hydrogen bond N2-H···O10 2.00 Å	0.79
4	C1-N2-C3-C4 8°; C7-C8-S9-O10 -10°; C8-S9-C12-N13 -75°; hydrogen bond N2-H···O11 2.01 Å	0.83